**Tautomeric equilibria (computed, gas phase, 298.15 K, ±0.4 kcal/mol)**

tautomer A: tautomer B; ΔH (A to B) (kcal/mol); ΔG (A to B) (kcal/mol)
CN(CC1CC1)C(O)=CC1CC1: CN(CC1CC1)C(=O)CC1CC1; -20.9; -21.9
CNC(O)=CO: CNC(=O)CO; -25.3; -26.6
CN=C(O)CO: CNC(=O)CO; -14.2; -15.1
CNC(O)C=O: CNC(=O)CO; -18.9; -20.1
COC1=NC(=CO)N=C1: COc1c[nH]c(C=O)n1; -9.3; -9.7
COc1cnc(C=O)[nH]1: COc1c[nH]c(C=O)n1; -2.1; -2.2
COC1=NC(C=O)N=C1: COc1c[nH]c(C=O)n1; -15.3; -15.0